**Reaction thermochemistry (calculated, gas phase, 298.15 K, ±3 kJ/mol)**

reaction	type	reaction enthalpy (kJ/mol)
C1CSCC2NCC2C1 + ClCl → ClC12CSCCCC1CN2 + Cl	chlorination of a saturated carbon	-149.6
C1CSCC2NCC2C1 + OO → O=S1CCCC2CNC2C1 + O	oxidation of the sulfur atom with hydrogen peroxide	-208.7
C1CSCC2NCC2C1 + ClCl → ClC1SCCCC2CNC21 + Cl	chlorination of a saturated carbon	-121.0
N#Cc1ccc2cc([N+](=O)[O-])oc2c1 + ClCl → N#Cc1cc2oc([N+](=O)[O-])cc2cc1Cl + Cl	chlorination of the aromatic ring	-108.5
N#Cc1ccc2cc([N+](=O)[O-])oc2c1 + O → NC(=O)c1ccc2cc([N+](=O)[O-])oc2c1	addition of water to the C≡N bond	-78.2
N#Cc1ccc2cc([N+](=O)[O-])oc2c1 + ClCl → N#Cc1ccc2c(Cl)c([N+](=O)[O-])oc2c1 + Cl	chlorination of the aromatic ring	-96.1
N#Cc1ccc2cc([N+](=O)[O-])oc2c1 + 3 [H][H] → N#Cc1ccc2cc(N)oc2c1 + 2 O	reduction of the nitro group with hydrogen	-503.0
N#Cc1ccc2cc([N+](=O)[O-])oc2c1 + C → C#N + Cc1ccc2cc([N+](=O)[O-])oc2c1	exchange of groups with methane	27.8
N#Cc1ccc2cc([N+](=O)[O-])oc2c1 + O[N+](=O)[O-] → N#Cc1cc([N+](=O)[O-])c2cc([N+](=O)[O-])oc2c1 + O	nitration of the aromatic ring with nitric acid	-107.5
N#Cc1ccc2cc([N+](=O)[O-])oc2c1 + O[N+](=O)[O-] → N#Cc1cc2oc([N+](=O)[O-])cc2cc1[N+](=O)[O-] + O	nitration of the aromatic ring with nitric acid	-91.0
CN(c1ncsn1)c1cc(Br)no1 + O[N+](=O)[O-] → CN(c1ncsn1)c1onc(Br)c1[N+](=O)[O-] + O	nitration of the aromatic ring with nitric acid	-84.5
CN(c1ncsn1)c1cc(Br)no1 + ClCl → CN(c1nsc(Cl)n1)c1cc(Br)no1 + Cl	chlorination of the aromatic ring	-110.1
CN(c1ncsn1)c1cc(Br)no1 + ClCl → CN(c1ncsn1)c1onc(Br)c1Cl + Cl	chlorination of the aromatic ring	-89.6
CN(c1ncsn1)c1cc(Br)no1 + Cl → CN(c1ncsn1)c1cc(Cl)no1 + Br	exchange of bromine for chlorine	5.1
CN(c1ncsn1)c1cc(Br)no1 + O[N+](=O)[O-] → CN(c1nsc([N+](=O)[O-])n1)c1cc(Br)no1 + O	nitration of the aromatic ring with nitric acid	-84.4
CN(c1ncsn1)c1cc(Br)no1 + ClCl → ClCN(c1ncsn1)c1cc(Br)no1 + Cl	chlorination of a saturated carbon	-118.0
C#CCN=CCS + ClCl → C#CC(Cl)N=CCS + Cl	chlorination of a saturated carbon	-118.9
C#CCN=CCS + C → C#CCN=C + CCS	exchange of groups with methane	34.7
C#CCN=CCS + [H][H] → C=CCN=CCS	hydrogenation of the C#C bond to C=C	-177.5
C#CCN=CCS + C → C#C + CCN=CCS	exchange of groups with methane	14.9
C#CCN=CCS + ClCl → C#CCN=CC(S)Cl + Cl	chlorination of a saturated carbon	-109.0
C#CCN=CCS + [H][H] → C#CCNCCS	hydrogenation of the C=N bond	-95.0
O=Cc1ncc(C(=O)O)cn1 + CN → CNC(=O)c1cnc(C=O)nc1 + O	condensation of the acid with methylamine	-28.1
O=Cc1ncc(C(=O)O)cn1 + O[N+](=O)[O-] → O=Cc1ncc(C(=O)O)c([N+](=O)[O-])n1 + O	nitration of the aromatic ring with nitric acid	-83.4
O=Cc1ncc(C(=O)O)cn1 + C#N → N#CC(O)c1ncc(C(=O)O)cn1	addition of hydrogen cyanide to the carbonyl group	-67.6
O=Cc1ncc(C(=O)O)cn1 + ClCl → O=Cc1ncc(C(=O)O)c(Cl)n1 + Cl	chlorination of the aromatic ring	-106.6
O=Cc1ncc(C(=O)O)cn1 + [H][H] → O=C(O)c1cnc(CO)nc1	hydrogenation of the C=O bond	-98.2
O=Cc1ncc(C(=O)O)cn1 + C → C=O + Cc1ncc(C(=O)O)cn1	exchange of groups with methane	16.3
O=Cc1ncc(C(=O)O)cn1 + OO → O=C(O)c1cnc(C(=O)O)nc1 + O	oxidation of the C(=O)-H group with hydrogen peroxide	-362.1
CC(=O)NC1CCN(N)CC1 + ClCl → CC(=O)NC1CCN(N)C(Cl)C1 + Cl	chlorination of a saturated carbon	-131.5
CC(=O)NC1CCN(N)CC1 + O → CC(=O)O + NC1CCN(N)CC1	hydrolysis of the C(=O)-N bond	24.5
CC(=O)NC1CCN(N)CC1 + ClCl → CC(=O)NC1(Cl)CCN(N)CC1 + Cl	chlorination of a saturated carbon	-120.9
CC(=O)NC1CCN(N)CC1 + C → CC + NN1CCC(NC=O)CC1	exchange of groups with methane	36.7